Reaction thermochemistry (computed, gas phase, 298.15 K, ±0.8 kcal/mol)

reaction                                                                                            type                                               ΔH (kcal/mol)
CC(=O)OCOC(=O)CC(Cl)c1ccccc1 + Cl (hydrogen chloride) ⇌ CC(=O)OCOC(=O)CCc1ccccc1 + ClCl (chlorine)  reverse of the chlorination of a saturated carbon  28.2
O=C(O)CCC(F)CCl + Cl (hydrogen chloride) ⇌ CC(F)CCC(=O)O + ClCl (chlorine)                          reverse of the chlorination of a saturated carbon  26.3